Reaction enthalpies from bond strengths (computed, isolated molecules, 298.15 K, bond dissociation enthalpies in kJ/mol, from a machine-learned potential, ±2 kJ/mol):

CC#CC1CCC1=O + ClCl → O=C1CCC1Cl + CC#CCl; broken C-C in CC#CC1CCC1=O 489.4, Cl-Cl in ClCl 242.0; formed C-Cl in O=C1CCC1Cl 318.2, C-Cl in CC#CCl 458.8; ΔH 731.4 - 777.0 = -45.6 kJ/mol

CC(=O)NC1CCC1=O + N → CC(=O)NN + O=C1CCC1; broken N-C in CC(=O)NC1CCC1=O 375.9, N-H in N 448.6; formed N-N in CC(=O)NN 321.1, C-H in O=C1CCC1 391.2; ΔH 824.5 - 712.3 = 112.2 kJ/mol

CC(C)C1CCC1=O + BrBr → Br + CC(C)(Br)C1CCC1=O; broken H-C in CC(C)C1CCC1=O 404.8, Br-Br in BrBr 192.5; formed H-Br in Br 364.7, C-Br in CC(C)(Br)C1CCC1=O 295.2; ΔH 597.3 - 659.9 = -62.6 kJ/mol